**Calculated bond strengths of CC(=O)C(O)N(C)C (gas phase, 298.15 K, some bonds left out, ±0.5 kcal/mol)**

bond: radicals formed; bond dissociation enthalpy (kcal/mol)
C-H: [CH2]C(=O)C(O)N(C)C + [H]; 95.9
C-H: [CH2]N(C)C(O)C(C)=O + [H]; 94.5
C-C: [CH3] + CN(C)C(O)[C]=O; 88.6
C-O: CC(=O)[CH]N(C)C + [OH]; 80.8
C-C: C[C]=O + CN(C)[CH]O; 80.5
C-N: C[N]C(O)C(C)=O + [CH3]; 80.5
C-H: CC(=O)[C](O)N(C)C + [H]; 78.1
C-N: CC(=O)[CH]O + C[N]C; 66.1